Reaction enthalpies from bond strengths, computed (isolated molecules, 298.15 K, bond dissociation enthalpies in kcal/mol, machine-learned potential, ±0.5 kcal/mol)

CC(=O)NCSCC=O + O → CC(=O)NCO + O=CCS; broken C-S in CC(=O)NCSCC=O 69.7, O-H in O 118.6; formed C-O in CC(=O)NCO 93.0, S-H in O=CCS 87.6; ΔH 188.3 - 180.6 = 7.7 kcal/mol